**Reaction enthalpies from bond strengths, computed (gas phase, 298.15 K, bond dissociation enthalpies in kcal/mol, from a machine-learned potential, ±0.5 kcal/mol)**

OCC1COOC1 + ClCl → ClC1COOC1 + OCCl; broken C-C in OCC1COOC1 86.8, Cl-Cl in ClCl 57.8; formed C-Cl in ClC1COOC1 83.2, C-Cl in OCCl 83.2; ΔH 144.6 - 166.4 = -21.8 kcal/mol

O=C(O)C1CCC(F)CC1 + [H][H] → O + O=CC1CCC(F)CC1; broken O-C in O=C(O)C1CCC(F)CC1 108.9, H-H in [H][H] 104.1; formed O-H in O 118.6, C-H in O=CC1CCC(F)CC1 89.1; ΔH 213.0 - 207.7 = 5.3 kcal/mol